**Calculated conformers (gas phase, atoms numbered as in the SMILES, hydrogens last, from a machine-learned potential, ±0.4 kJ/mol)**

**C=C/N=C/C=C\CF**

conformer: shape | ΔE (kJ/mol)
1: C1-C2-N3-C4 180°; N3-C4-C5-C6 0°; C5-C6-C7-F8 179° | 0.0
2: C1-C2-N3-C4 -180°; N3-C4-C5-C6 178°; C5-C6-C7-F8 128° | 2.1
3: C1-C2-N3-C4 -180°; N3-C4-C5-C6 -180°; C5-C6-C7-F8 1° | 2.7

**C=C/N=C\C=C\CF**

1: C1-C2-N3-C4 178°; N3-C4-C5-C6 179°; C5-C6-C7-F8 1° | 0.0
2: C1-C2-N3-C4 179°; N3-C4-C5-C6 -179°; C5-C6-C7-F8 126° | 2.9
3: C1-C2-N3-C4 161°; N3-C4-C5-C6 -38°; C5-C6-C7-F8 -2° | 13.0
4: C1-C2-N3-C4 161°; N3-C4-C5-C6 -39°; C5-C6-C7-F8 -124° | 15.0

**C[C@@H](F)CBr**

conformer: shape; ΔE (kJ/mol)
1: C1-C2-C4-Br5 70°; 0.0
2: C1-C2-C4-Br5 175°; 3.3
3: C1-C2-C4-Br5 -57°; 3.4

**O=C(N[C@@H]1NCC[C@@H]1/C=C\n1cncn1)c1ccccc1S**

conformer: shape | ΔE (kJ/mol)
1: O1-C2-N3-C4 -4°; C2-N3-C4-N5 -156°; C7-C8-C9-C10 93°; C9-C10-N11-C12 166°; O1-C2-C16-C17 137° | 0.0
2: O1-C2-N3-C4 -8°; C2-N3-C4-N5 63°; C7-C8-C9-C10 166°; C9-C10-N11-C12 -170°; O1-C2-C16-C17 141°; hydrogen bond N5-H···O1 2.23 Å | 1.2
3: O1-C2-N3-C4 -3°; C2-N3-C4-N5 -151°; C7-C8-C9-C10 135°; C9-C10-N11-C12 51°; O1-C2-C16-C17 35° | 2.1
4: O1-C2-N3-C4 12°; C2-N3-C4-N5 -169°; C7-C8-C9-C10 -50°; C9-C10-N11-C12 155°; O1-C2-C16-C17 142°; hydrogen bond N3-H···N15 2.15 Å | 9.0
5: O1-C2-N3-C4 -3°; C2-N3-C4-N5 -171°; C7-C8-C9-C10 118°; C9-C10-N11-C12 37°; O1-C2-C16-C17 135° | 15.7

**O=C(N[C@@H]1NCC[C@H]1/C=C\n1cncn1)c1ccccc1S**

1: O1-C2-N3-C4 -1°; C2-N3-C4-N5 -76°; C7-C8-C9-C10 -154°; C9-C10-N11-C12 -178°; O1-C2-C16-C17 -144°; hydrogen bond N3-H···N15 2.16 Å | 0.0
2: O1-C2-N3-C4 -3°; C2-N3-C4-N5 -168°; C7-C8-C9-C10 -128°; C9-C10-N11-C12 -37°; O1-C2-C16-C17 34° | 11.0
3: O1-C2-N3-C4 0°; C2-N3-C4-N5 174°; C7-C8-C9-C10 177°; C9-C10-N11-C12 12°; O1-C2-C16-C17 36° | 17.5
4: O1-C2-N3-C4 -15°; C2-N3-C4-N5 67°; C7-C8-C9-C10 -147°; C9-C10-N11-C12 165°; O1-C2-C16-C17 28°; hydrogen bond N5-H···O1 2.21 Å | 22.2
5: O1-C2-N3-C4 -9°; C2-N3-C4-N5 -140°; C7-C8-C9-C10 -143°; C9-C10-N11-C12 -24°; O1-C2-C16-C17 -48° | 25.2

**C#Cc1ncccc1C(C)(C)C**

conformer: shape; ΔE (kJ/mol)
1: C7-C8-C9-C10 119°; 0.0
2: C7-C8-C9-C10 180°; 14.0